**Dissociation curves (calculated, isolated molecules, molecules kept rigid in the shapes that they have in contact, zero with the same shapes far apart, from a machine-learned potential, ±0.004 eV)**

**C=C(C)/C=C/C and methanethiol, CS, C···S**

| distance (Å) | energy (eV) |
| --- | --- |
| 3.42 | -0.069 |
| 3.62 | -0.137 |
| 3.82 | -0.153 |
| 4.02 | -0.145 |
| 4.22 | -0.127 |
| 4.52 | -0.097 |
| 4.82 | -0.072 |
| 5.32 | -0.043 |
| 5.82 | -0.026 |
| 6.82 | -0.011 |
| 7.82 | -0.005 |
| 9.82 | -0.002 |

**OCO and formaldehyde, C=O, H···O**

| distance (Å) | energy (eV) |
| --- | --- |
| 1.54 | -0.087 |
| 1.74 | -0.279 |
| 1.94 | -0.320 |
| 2.14 | -0.299 |
| 2.34 | -0.257 |
| 2.64 | -0.192 |
| 2.94 | -0.140 |
| 3.44 | -0.083 |
| 3.94 | -0.052 |
| 4.94 | -0.023 |
| 5.94 | -0.012 |
| 7.94 | -0.004 |